**Proton affinities of CCC=CC=O, computed (isolated molecules, 298.15 K, ±0.018 eV)**

ion formed    atom  proton affinity (eV)
CCC=CC=[OH+]  O     8.695